Calculated conformers of C#CCC(=C)CO/C=C\c1ccco1 (isolated molecules, atoms numbered as in the SMILES, hydrogens last, ±0.1 kcal/mol)

conformer,shape,energy above the lowest (kcal/mol)
1,C2-C3-C4-C5 1°; C3-C4-C6-O7 -50°; C4-C6-O7-C8 -67°; C6-O7-C8-C9 160°; C8-C9-C10-C11 3°,0.00
2,C2-C3-C4-C5 3°; C3-C4-C6-O7 -50°; C4-C6-O7-C8 -68°; C6-O7-C8-C9 162°; C8-C9-C10-C11 3°,0.00
3,C2-C3-C4-C5 -2°; C3-C4-C6-O7 -58°; C4-C6-O7-C8 174°; C6-O7-C8-C9 -177°; C8-C9-C10-C11 -4°,0.89
4,C2-C3-C4-C5 1°; C3-C4-C6-O7 58°; C4-C6-O7-C8 -169°; C6-O7-C8-C9 -171°; C8-C9-C10-C11 1°,0.89
5,C2-C3-C4-C5 -123°; C3-C4-C6-O7 56°; C4-C6-O7-C8 -162°; C6-O7-C8-C9 -168°; C8-C9-C10-C11 -1°,0.96